## Geometry, computed (isolated molecules, Å, at the energy minimum)

### COC(=O)[C@H]1C=C1c1ccncc1, C10H9NO2

22
COC(=O)[C@H]1C=C1c1ccncc1
H -1.768 3.206 -2.825
H -0.140 3.358 -2.150
C -1.285 1.220 -1.170
H 2.474 -3.930 1.333
H -1.451 4.408 -1.543
C 2.131 -2.904 1.304
C -0.806 -0.879 0.221
C -1.947 -1.119 -0.337
O -0.799 0.852 -2.210
H -2.163 0.830 0.788
H -2.669 -1.782 -0.772
C 1.346 -0.307 1.267
H 0.250 -3.379 0.380
C 2.571 -0.720 1.776
C -1.664 0.330 -0.035
C -1.201 3.425 -1.925
C 0.478 -1.266 0.753
H 3.263 0.006 2.182
O -1.547 2.506 -0.883
N 2.972 -1.992 1.804
H 1.068 0.738 1.268
C 0.887 -2.600 0.772

Rotational constants (GHz): 1.857, 0.411, 0.366

### C[C@H](c1cnsn1)[C@H]1CCC[C@]2([N+](=O)[O-])CCOC[C@@H]2CC1, C15H23N3O3S

45
C[C@H](c1cnsn1)[C@H]1CCC[C@]2([N+](=O)[O-])CCOC[C@@H]2CC1
H 0.586 1.117 3.405
H -1.756 2.214 -1.495
C 1.399 -2.239 -1.640
C -0.755 -1.098 -0.860
C 0.766 -0.951 -1.054
H 2.481 -2.082 -1.645
O -3.326 2.614 0.672
N -2.541 1.724 0.960
C -0.178 1.040 1.392
C -0.114 1.671 2.783
H -0.639 0.065 1.526
H 0.253 3.486 0.110
O 0.346 3.008 2.748
C 1.143 -3.436 -0.767
H 1.290 -1.280 1.004
H 1.438 -3.372 -3.485
O -2.853 0.693 1.536
H -1.555 3.786 2.549
H 1.956 1.035 1.585
H -0.125 -2.657 -3.132
H -0.971 -1.310 0.186
C -0.712 3.363 0.604
C 1.228 0.852 0.793
S 0.126 -5.359 0.215
C -1.590 0.086 -1.353
C 1.970 -3.876 0.304
H 0.952 -0.181 -1.812
N 1.520 -4.942 0.942
H -0.204 4.836 2.094
H -1.101 1.633 3.259
C -1.115 1.489 -0.989
H -1.106 -1.979 -1.398
H -2.623 -0.051 -1.024
C -1.087 1.887 0.489
H 1.442 1.606 0.033
C 1.505 -0.542 0.225
C -0.580 3.817 2.046
C 0.949 -2.489 -3.075
N 0.069 -4.198 -0.922
H -1.443 3.971 0.075
H 1.201 -1.633 -3.699
H -0.109 1.653 -1.375
H 2.900 -3.418 0.608
H -1.616 0.050 -2.446
H 2.580 -0.606 0.029

Rotational constants (GHz): 0.514, 0.141, 0.137

### C[C@H](c1cnsn1)[C@H]1CCC[C@@]2([N+](=O)[O-])CCOC[C@H]2CC1, C15H23N3O3S

45
C[C@H](c1cnsn1)[C@H]1CCC[C@@]2([N+](=O)[O-])CCOC[C@H]2CC1
H 3.152 0.259 -1.586
H 2.459 0.892 0.818
H 0.165 -0.988 -2.231
C 1.441 0.877 0.425
C -2.934 -0.902 -0.731
C -0.964 0.582 -1.310
O -3.936 0.032 -1.086
H -1.012 -1.004 0.155
H 2.244 -2.653 -1.743
H -1.619 0.651 -2.180
C -3.215 1.562 0.643
C 1.343 -0.298 -0.566
C 2.713 -1.764 -2.165
H -2.701 -1.464 -1.634
H 1.319 1.825 -0.110
H 0.398 -0.186 1.998
N 3.345 -2.001 0.843
C 0.364 -0.044 -1.719
H -5.159 1.418 -0.280
H 1.019 -1.181 -0.007
H 3.727 -2.028 -2.463
H 1.031 1.368 2.457
C 0.512 0.845 1.653
C 2.738 -0.643 -1.122
O -1.920 -1.338 2.243
C -0.858 1.518 1.525
H 5.429 0.292 -0.323
H -3.328 -1.601 0.017
H -2.871 2.276 -0.108
H -0.790 1.611 -0.997
C -2.023 0.675 0.985
N 5.588 -1.044 1.269
H 0.847 0.610 -2.453
S 4.591 -2.177 1.871
C 4.959 -0.499 0.242
C -1.674 -0.219 -0.205
H -3.538 2.117 1.521
H -1.177 1.884 2.503
H -0.771 2.404 0.894
H 2.166 -1.468 -3.057
C -4.362 0.759 0.053
O -3.175 0.245 3.005
N -2.420 -0.226 2.168
C 3.670 -1.041 -0.012
H -4.774 0.070 0.800

Rotational constants (GHz): 0.543, 0.139, 0.126

### C[C@H](c1cnsn1)[C@@H]1CCC[C@]2([N+](=O)[O-])CCOC[C@@H]2CC1, C15H23N3O3S

45
C[C@H](c1cnsn1)[C@@H]1CCC[C@]2([N+](=O)[O-])CCOC[C@@H]2CC1
H 2.144 -1.434 -0.990
H -1.461 2.282 -1.395
H 2.243 0.623 -0.174
C 1.161 3.236 0.568
C -1.790 -0.805 0.167
C 1.109 2.830 -0.878
H -1.284 -0.372 1.030
C 0.174 4.001 1.252
H 0.582 1.196 -2.127
C -1.136 -2.162 -0.114
H -1.454 -0.251 -1.925
H -1.407 -3.991 2.819
H 0.706 -1.036 -1.869
H -2.758 -3.203 0.856
H 2.420 2.651 -2.582
C -1.063 -3.168 2.198
C -1.808 0.207 -0.999
H -1.400 -4.236 0.394
H 0.445 3.542 -1.377
N 0.429 4.208 2.531
O -2.834 -2.551 -1.677
H 0.608 -1.252 1.903
H 3.205 2.278 -1.041
H 2.867 3.946 -1.466
S 1.847 3.473 2.842
C 1.121 -1.074 -0.862
N -1.625 -2.597 -1.499
C -1.671 -3.264 0.812
H -1.345 -2.227 2.687
O -0.818 -2.980 -2.329
H 0.819 0.372 0.765
H -2.848 0.464 -1.190
C 0.395 -2.169 -0.067
C 1.193 0.348 -0.259
C 0.867 -2.184 1.390
H -1.179 1.824 0.273
H -0.723 4.407 0.807
O 0.344 -3.269 2.127
C 0.468 1.432 -1.063
C -1.029 1.501 -0.763
C 2.484 2.929 -1.531
N 2.163 2.881 1.360
H -2.816 -0.997 0.477
H 0.703 -3.125 -0.492
H 1.951 -2.285 1.409

Rotational constants (GHz): 0.453, 0.157, 0.140

### O=C(O)[C@H](F)CBr, C3H4BrFO2

11
O=C(O)[C@H](F)CBr
H 1.535 0.116 -1.613
C 1.170 -0.206 -0.644
O 0.099 0.232 2.088
H -2.177 -0.354 0.237
C -0.063 0.564 -0.252
C -0.586 0.130 1.112
O -1.832 -0.341 1.138
H 0.178 1.627 -0.192
F -1.052 0.415 -1.213
Br 0.797 -2.101 -0.779
H 1.931 -0.082 0.119

Rotational constants (GHz): 2.743, 1.126, 1.029

### CS(=O)(=O)/C=C/C=N/CF, C5H8FNO2S

18
CS(=O)(=O)/C=C/C=N/CF
H 0.941 1.782 -0.632
C 1.315 0.926 -0.072
C 3.250 2.102 0.458
H -1.138 0.486 -1.180
C -3.064 -1.373 0.395
S -1.654 -1.810 -0.573
H -3.698 -2.257 0.408
H 3.421 2.462 1.471
H -2.740 -1.119 1.400
C 0.479 -0.269 -0.007
H 4.198 1.844 -0.012
H -3.582 -0.546 -0.082
N 2.441 0.935 0.521
F 2.696 3.147 -0.266
O -2.100 -2.059 -1.911
O -0.911 -2.801 0.146
C -0.713 -0.327 -0.605
H 0.859 -1.123 0.538

Rotational constants (GHz): 3.449, 0.385, 0.376